**Conformers (calculated, isolated molecules, atoms numbered as in the SMILES, hydrogens last, ±0.4 kJ/mol)**

CC(C)O[C@@H]1CCC[C@@H](C(=O)CN)[C@H]1Oc1cnsn1:

conformer	shape	relative energy (kJ/mol)
1	C1-C2-O4-C5 87°; C2-O4-C5-C6 -153°; C8-C9-C10-O11 -2°; C9-C10-C12-N13 39°; C10-C12-N13-H38 75°; O4 on C5 axial; C10 on C9 equatorial; O15 on C14 axial	0.00
2	C1-C2-O4-C5 -71°; C2-O4-C5-C6 -126°; C8-C9-C10-O11 145°; C9-C10-C12-N13 -165°; C10-C12-N13-H38 -23°; O4 on C5 axial; C10 on C9 equatorial; O15 on C14 axial	1.34
3	C1-C2-O4-C5 -155°; C2-O4-C5-C6 -151°; C8-C9-C10-O11 -171°; C9-C10-C12-N13 -174°; C10-C12-N13-H38 -20°; O4 on C5 axial; C10 on C9 equatorial; O15 on C14 axial	2.87
4	C1-C2-O4-C5 -153°; C2-O4-C5-C6 -151°; C8-C9-C10-O11 136°; C9-C10-C12-N13 -46°; C10-C12-N13-H38 168°; O4 on C5 axial; C10 on C9 equatorial; O15 on C14 axial	6.23
5	C1-C2-O4-C5 -155°; C2-O4-C5-C6 -151°; C8-C9-C10-O11 132°; C9-C10-C12-N13 99°; C10-C12-N13-H38 62°; O4 on C5 axial; C10 on C9 equatorial; O15 on C14 axial	11.47

C=C[C@@H]1CC[C@@H]2CC[C@H]2C[C@H]1CCCn1cncn1:

conformer	shape	relative energy (kJ/mol)
1	C1-C2-C3-C4 -116°; C10-C11-C12-C13 -53°; C11-C12-C13-C14 -172°; C12-C13-C14-N15 -58°; C13-C14-N15-C16 -72°	0.00
2	C1-C2-C3-C4 146°; C10-C11-C12-C13 -72°; C11-C12-C13-C14 170°; C12-C13-C14-N15 -61°; C13-C14-N15-C16 117°	0.95
3	C1-C2-C3-C4 -18°; C10-C11-C12-C13 -172°; C11-C12-C13-C14 173°; C12-C13-C14-N15 -60°; C13-C14-N15-C16 116°	4.71
4	C1-C2-C3-C4 146°; C10-C11-C12-C13 -71°; C11-C12-C13-C14 179°; C12-C13-C14-N15 179°; C13-C14-N15-C16 109°	6.56

C=C[C@@H]1CC[C@H]2CC[C@@H]2C[C@@H]1CCCn1cncn1:

conformer	shape	relative energy (kJ/mol)
1	C1-C2-C3-C4 -120°; C10-C11-C12-C13 165°; C11-C12-C13-C14 179°; C12-C13-C14-N15 -64°; C13-C14-N15-C16 109°	0.00
2	C1-C2-C3-C4 -106°; C10-C11-C12-C13 175°; C11-C12-C13-C14 -57°; C12-C13-C14-N15 -57°; C13-C14-N15-C16 112°	1.47
3	C1-C2-C3-C4 -111°; C10-C11-C12-C13 64°; C11-C12-C13-C14 176°; C12-C13-C14-N15 -61°; C13-C14-N15-C16 114°	1.87
4	C1-C2-C3-C4 -105°; C10-C11-C12-C13 178°; C11-C12-C13-C14 -57°; C12-C13-C14-N15 179°; C13-C14-N15-C16 107°	4.56
5	C1-C2-C3-C4 -110°; C10-C11-C12-C13 65°; C11-C12-C13-C14 177°; C12-C13-C14-N15 -179°; C13-C14-N15-C16 -107°	5.15

c1[nH]nc2c1CCN[C@@H]1CCC[C@H]21:

conformer	shape	relative energy (kJ/mol)
1	differs in other angles	0.00
2	differs in other angles	6.03
3	differs in other angles	10.69
4	differs in other angles	10.85
5	differs in other angles	16.89

F[C@@H]1CC[C@@H]2CC[C@@H]2C1:

conformer	shape	relative energy (kJ/mol)
1	F1 on C2 equatorial; C6 on C5 axial; C7 on C8 axial	0.00
2	differs in other angles	9.23

F[C@@H]1CC[C@H]2CC[C@H]2C1:

conformer	shape	relative energy (kJ/mol)
1	differs in other angles	0.00
2	differs in other angles	8.74